Isomers of C4H7P, calculated (gas phase, 298.15 K, machine-learned potential, ±0.2 kcal/mol)

isomer,relative enthalpy (kcal/mol)
C=C/C=C/P,0.0
C#CP(C)C,3.9
CC#C[P@@H]C,5.0
C#C[P@@H]CC,10.3
C#CC[P@@H]C,10.7
CC#CCP,11.4
C#CCCP,15.2